## Enthalpies of homolysis (calculated, isolated molecules, 298.15 K, some bonds left out, from a machine-learned potential, ±0.6 kcal/mol)

### CCCC(CCl)N1CSCCCC1NC(C)=O

bond  radicals formed                       enthalpy of homolysis (kcal/mol)
C-C   [CH2]C + [CH2]C(CCl)N1CSCCCC1NC(C)=O  87.9
C-C   [CH2]CC + CC(=O)NC1CCCSCN1[CH]CCl     76.7
C-C   CCC[CH]N1CSCCCC1NC(C)=O + [CH2]Cl     79.5
C-Cl  [CH2]C(CCC)N1CSCCCC1NC(C)=O + [Cl]    84.6
C-N   CCC[CH]CCl + CC(=O)NC1CCCSC[N]1       75.9
C-N   CCCC(CCl)N1[CH]CCCSC1 + CC([NH])=O    88.9
C-N   CCCC(CCl)N1CSCCCC1[NH] + C[C]=O       98.3
C-C   CCCC(CCl)N1CSCCCC1N[C]=O + [CH3]      88.4
C-H   [CH2]CCC(CCl)N1CSCCCC1NC(C)=O + [H]   100.6
C-H   C[CH]CC(CCl)N1CSCCCC1NC(C)=O + [H]    97.2
C-H   CC[CH]C(CCl)N1CSCCCC1NC(C)=O + [H]    97.3
C-H   CCC[C](CCl)N1CSCCCC1NC(C)=O + [H]     87.9
C-H   CCCC([CH]Cl)N1CSCCCC1NC(C)=O + [H]    97.0
C-H   CCCC(CCl)N1[CH]SCCCC1NC(C)=O + [H]    87.1
C-H   CCCC(CCl)N1CS[CH]CCC1NC(C)=O + [H]    94.1
C-H   CCCC(CCl)N1CSC[CH]CC1NC(C)=O + [H]    98.2
C-H   CCCC(CCl)N1CSCC[CH]C1NC(C)=O + [H]    98.4
C-H   CCCC(CCl)N1CSCCC[C]1NC(C)=O + [H]     90.4
N-H   CCCC(CCl)N1CSCCCC1[N]C(C)=O + [H]     107.2
C-H   [CH2]C(=O)NC1CCCSCN1C(CCl)CCC + [H]   99.1

### CCCC1(NC(=O)c2ncon2)CC(C(CC)CO)CCCN1

bond  radicals formed                                  enthalpy of homolysis (kcal/mol)
C-C   [CH3] + [CH2]CC1(NC(=O)c2ncon2)CC(C(CC)CO)CCCN1  88.5
C-C   [CH2]C + [CH2]C1(NC(=O)c2ncon2)CC(C(CC)CO)CCCN1  90.7
C-C   [CH2]CC + CCC(CO)C1CCCN[C](NC(=O)c2ncon2)C1      73.8
C-N   CCC[C]1CC(C(CC)CO)CCCN1 + [NH]C(=O)c1ncon1       96.2
C-N   CCCC1([NH])CC(C(CC)CO)CCCN1 + O=[C]c1ncon1       104.7
C-C   CCCC1(N[C]=O)CC(C(CC)CO)CCCN1 + [c]1ncon1        105.6
C-C   CCCC1(NC(=O)c2ncon2)C[CH]CCCN1 + CC[CH]CO        83.6
C-C   CCCC1(NC(=O)c2ncon2)CC([CH]CO)CCCN1 + [CH2]C     85.0
C-C   [CH2]C(CO)C1CCCNC(CCC)(NC(=O)c2ncon2)C1 + [CH3]  87.1
C-C   CC[CH]C1CCCNC(CCC)(NC(=O)c2ncon2)C1 + [CH2]O     84.4
C-O   [CH2]C(CC)C1CCCNC(CCC)(NC(=O)c2ncon2)C1 + [OH]   93.9
C-H   [CH2]CCC1(NC(=O)c2ncon2)CC(C(CC)CO)CCCN1 + [H]   101.9
C-H   C[CH]CC1(NC(=O)c2ncon2)CC(C(CC)CO)CCCN1 + [H]    97.8
C-H   CC[CH]C1(NC(=O)c2ncon2)CC(C(CC)CO)CCCN1 + [H]    99.7
N-H   CCCC1([N]C(=O)c2ncon2)CC(C(CC)CO)CCCN1 + [H]     108.8
C-H   CCCC1(NC(=O)c2n[c]on2)CC(C(CC)CO)CCCN1 + [H]     119.2
C-H   CCCC1(NC(=O)c2ncon2)[CH]C(C(CC)CO)CCCN1 + [H]    98.1
C-H   CCCC1(NC(=O)c2ncon2)C[C](C(CC)CO)CCCN1 + [H]     90.4
C-H   CCCC1(NC(=O)c2ncon2)CC([C](CC)CO)CCCN1 + [H]     95.5
C-H   C[CH]C(CO)C1CCCNC(CCC)(NC(=O)c2ncon2)C1 + [H]    97.6
C-H   [CH2]CC(CO)C1CCCNC(CCC)(NC(=O)c2ncon2)C1 + [H]   100.5
C-H   CCCC1(NC(=O)c2ncon2)CC(C([CH]O)CC)CCCN1 + [H]    94.5
O-H   CCCC1(NC(=O)c2ncon2)CC(C(CC)C[O])CCCN1 + [H]     106.2
C-H   CCCC1(NC(=O)c2ncon2)CC(C(CC)CO)[CH]CCN1 + [H]    97.1
C-H   CCCC1(NC(=O)c2ncon2)CC(C(CC)CO)C[CH]CN1 + [H]    97.1
C-H   CCCC1(NC(=O)c2ncon2)CC(C(CC)CO)CC[CH]N1 + [H]    92.0
N-H   CCCC1(NC(=O)c2ncon2)CC(C(CC)CO)CCC[N]1 + [H]     95.9

### CCCC1CCCCC1

bond  radicals formed         enthalpy of homolysis (kcal/mol)
C-C   [CH3] + [CH2]CC1CCCCC1  89.2
C-C   [CH2]C + [CH2]C1CCCCC1  88.1
C-C   [CH2]CC + [CH]1CCCCC1   88.1
C-H   [CH2]CCC1CCCCC1 + [H]   101.3
C-H   C[CH]CC1CCCCC1 + [H]    98.3
C-H   CC[CH]C1CCCCC1 + [H]    98.8
C-H   CCC[C]1CCCCC1 + [H]     97.3
C-H   CCCC1[CH]CCCC1 + [H]    99.0
C-H   CCCC1C[CH]CCC1 + [H]    98.9
C-H   CCCC1CC[CH]CC1 + [H]    99.0

### CCCCC(=CCO)c1ccc(C(N)=O)c(S)c1

bond  radicals formed                            enthalpy of homolysis (kcal/mol)
C-C   [CH3] + [CH2]CCC(=CCO)c1ccc(C(N)=O)c(S)c1  89.8
C-C   [CH2]C + [CH2]CC(=CCO)c1ccc(C(N)=O)c(S)c1  89.6
C-C   [CH2]CC + [CH2]C(=CCO)c1ccc(C(N)=O)c(S)c1  75.9
C-C   [CH2]CCC + NC(=O)c1ccc([C]=CCO)cc1S        92.2
C-C   [CH]=C(CCCC)c1ccc(C(N)=O)c(S)c1 + [CH2]O   97.5
C-O   [CH2]C=C(CCCC)c1ccc(C(N)=O)c(S)c1 + [OH]   75.6
C-C   CCCC[C]=CCO + NC(=O)c1cc[c]cc1S            113.3
C-C   CCCCC(=CCO)c1cc[c]c(S)c1 + N[C]=O          101.1
C-N   CCCCC(=CCO)c1ccc([C]=O)c(S)c1 + [NH2]      97.8
C-S   CCCCC(=CCO)c1c[c]c(C(N)=O)cc1 + [SH]       85.9
C-H   [CH2]CCCC(=CCO)c1ccc(C(N)=O)c(S)c1 + [H]   101.3
C-H   C[CH]CCC(=CCO)c1ccc(C(N)=O)c(S)c1 + [H]    98.9
C-H   CC[CH]CC(=CCO)c1ccc(C(N)=O)c(S)c1 + [H]    99.4
C-H   CCC[CH]C(=CCO)c1ccc(C(N)=O)c(S)c1 + [H]    87.0
C-H   CCCCC(=[C]CO)c1ccc(C(N)=O)c(S)c1 + [H]     108.7
C-H   CCCCC(=C[CH]O)c1ccc(C(N)=O)c(S)c1 + [H]    77.2
O-H   CCCCC(=CC[O])c1ccc(C(N)=O)c(S)c1 + [H]     106.1
C-H   CCCCC(=CCO)c1[c]cc(C(N)=O)c(S)c1 + [H]     113.3
C-H   CCCCC(=CCO)c1c[c]c(C(N)=O)c(S)c1 + [H]     110.0
N-H   CCCCC(=CCO)c1ccc(C([NH])=O)c(S)c1 + [H]    111.4
S-H   CCCCC(=CCO)c1ccc(C(N)=O)c([S])c1 + [H]     82.0
C-H   CCCCC(=CCO)c1[c]c(S)c(C(N)=O)cc1 + [H]     113.0

### CCCCC1(F)c2cccnc2CCC(C(F)F)C1NOC(C)=O

bond  radicals formed                                   enthalpy of homolysis (kcal/mol)
C-C   [CH3] + [CH2]CCC1(F)c2cccnc2CCC(C(F)F)C1NOC(C)=O  90.0
C-C   [CH2]C + [CH2]CC1(F)c2cccnc2CCC(C(F)F)C1NOC(C)=O  89.6
C-C   [CH2]CC + [CH2]C1(F)c2cccnc2CCC(C(F)F)C1NOC(C)=O  88.2
C-C   [CH2]CCC + CC(=O)ONC1[C](F)c2cccnc2CCC1C(F)F      78.3
C-F   CCCC[C]1c2cccnc2CCC(C(F)F)C1NOC(C)=O + [F]        104.7
C-C   CCCCC1(F)c2cccnc2CC[CH]C1NOC(C)=O + F[CH]F        91.7
C-F   CCCCC1(F)c2cccnc2CCC([CH]F)C1NOC(C)=O + [F]       121.4
C-N   CCCCC1(F)[CH]C(C(F)F)CCc2ncccc21 + CC(=O)O[NH]    72.6
N-O   CCCCC1(F)c2cccnc2CCC(C(F)F)C1[NH] + CC([O])=O     56.8
C-O   CCCCC1(F)c2cccnc2CCC(C(F)F)C1N[O] + C[C]=O        67.4
C-C   CCCCC1(F)c2cccnc2CCC(C(F)F)C1NO[C]=O + [CH3]      96.5
C-H   [CH2]CCCC1(F)c2cccnc2CCC(C(F)F)C1NOC(C)=O + [H]   103.1
C-H   C[CH]CCC1(F)c2cccnc2CCC(C(F)F)C1NOC(C)=O + [H]    100.4
C-H   CC[CH]CC1(F)c2cccnc2CCC(C(F)F)C1NOC(C)=O + [H]    100.2
C-H   CCC[CH]C1(F)c2cccnc2CCC(C(F)F)C1NOC(C)=O + [H]    98.8
C-H   CCCCC1(F)c2[c]ccnc2CCC(C(F)F)C1NOC(C)=O + [H]     113.3
C-H   CCCCC1(F)c2c[c]cnc2CCC(C(F)F)C1NOC(C)=O + [H]     111.6
C-H   CCCCC1(F)c2cc[c]nc2CCC(C(F)F)C1NOC(C)=O + [H]     108.0
C-H   CCCCC1(F)c2cccnc2[CH]CC(C(F)F)C1NOC(C)=O + [H]    93.3
C-H   CCCCC1(F)c2cccnc2C[CH]C(C(F)F)C1NOC(C)=O + [H]    100.1
C-H   CCCCC1(F)c2cccnc2CC[C](C(F)F)C1NOC(C)=O + [H]     95.2
C-H   CCCCC1(F)c2cccnc2CCC([C](F)F)C1NOC(C)=O + [H]     100.9
C-H   CCCCC1(F)[C](NOC(C)=O)C(C(F)F)CCc2ncccc21 + [H]   95.8
N-H   CCCCC1(F)c2cccnc2CCC(C(F)F)C1[N]OC(C)=O + [H]     90.3
C-H   [CH2]C(=O)ONC1C(C(F)F)CCc2ncccc2C1(F)CCCC + [H]   99.8

### CCCCCC(C)(C)c1nc(C(=O)OC)ncc1B(O)O

bond  radicals formed                                 enthalpy of homolysis (kcal/mol)
C-C   [CH3] + [CH2]CCCC(C)(C)c1nc(C(=O)OC)ncc1B(O)O   89.4
C-C   [CH2]C + [CH2]CCC(C)(C)c1nc(C(=O)OC)ncc1B(O)O   89.0
C-C   [CH2]CC + [CH2]CC(C)(C)c1nc(C(=O)OC)ncc1B(O)O   88.0
C-C   [CH2]CCC + [CH2]C(C)(C)c1nc(C(=O)OC)ncc1B(O)O   90.2
C-C   [CH2]CCCC + COC(=O)c1ncc(B(O)O)c([C](C)C)n1     74.4
C-C   CCCCC[C](C)c1nc(C(=O)OC)ncc1B(O)O + [CH3]       74.8
C-C   CCCCC[C](C)C + COC(=O)c1n[c]c(B(O)O)cn1         90.9
C-C   CCCCCC(C)(C)c1n[c]ncc1B(O)O + CO[C]=O           98.0
C-O   CCCCCC(C)(C)c1nc([C]=O)ncc1B(O)O + C[O]         99.1
C-O   CCCCCC(C)(C)c1nc(C([O])=O)ncc1B(O)O + [CH3]     86.2
C-B   CCCCCC(C)(C)c1[c]cnc(C(=O)OC)n1 + O[B]O         114.0
B-O   CCCCCC(C)(C)c1nc(C(=O)OC)ncc1[B]O + [OH]        148.3
C-H   [CH2]CCCCC(C)(C)c1nc(C(=O)OC)ncc1B(O)O + [H]    101.0
C-H   C[CH]CCCC(C)(C)c1nc(C(=O)OC)ncc1B(O)O + [H]     97.8
C-H   CC[CH]CCC(C)(C)c1nc(C(=O)OC)ncc1B(O)O + [H]     98.5
C-H   CCC[CH]CC(C)(C)c1nc(C(=O)OC)ncc1B(O)O + [H]     98.5
C-H   CCCC[CH]C(C)(C)c1nc(C(=O)OC)ncc1B(O)O + [H]     98.5
C-H   [CH2]C(C)(CCCCC)c1nc(C(=O)OC)ncc1B(O)O + [H]    99.8
C-H   [CH2]OC(=O)c1ncc(B(O)O)c(C(C)(C)CCCCC)n1 + [H]  99.1
C-H   CCCCCC(C)(C)c1nc(C(=O)OC)n[c]c1B(O)O + [H]      106.0
O-H   CCCCCC(C)(C)c1nc(C(=O)OC)ncc1B([O])O + [H]      115.0

### CCCOC1CC1OC

bond  radicals formed         enthalpy of homolysis (kcal/mol)
C-C   [CH3] + [CH2]COC1CC1OC  90.6
C-C   [CH2]C + [CH2]OC1CC1OC  87.0
C-O   CCC[O] + COC1[CH]C1     94.3
C-O   CCCOC1[CH]C1 + C[O]     94.2
C-H   [CH2]CCOC1CC1OC + [H]   101.6
C-H   C[CH]COC1CC1OC + [H]    100.1
C-H   CC[CH]OC1CC1OC + [H]    95.9
C-H   CCCO[C]1CC1OC + [H]     103.3
C-H   CCCOC1[CH]C1OC + [H]    110.1
C-H   CCCOC1C[C]1OC + [H]     103.5
C-H   [CH2]OC1CC1OCCC + [H]   97.1

### CCCOc1cccc([N+](=O)[O-])c1Cl

bond  radicals formed                          enthalpy of homolysis (kcal/mol)
C-C   [CH3] + [CH2]COc1cccc([N+](=O)[O-])c1Cl  91.3
C-C   [CH2]C + [CH2]Oc1cccc([N+](=O)[O-])c1Cl  89.3
C-O   [CH2]CC + [O]c1cccc([N+](=O)[O-])c1Cl    68.9
C-O   CCC[O] + O=[N+]([O-])c1ccc[c]c1Cl        102.9
C-Cl  CCCOc1[c]c([N+](=O)[O-])ccc1 + [Cl]      90.6
C-H   [CH2]CCOc1cccc([N+](=O)[O-])c1Cl + [H]   102.1
C-H   C[CH]COc1cccc([N+](=O)[O-])c1Cl + [H]    100.1
C-H   CC[CH]Oc1cccc([N+](=O)[O-])c1Cl + [H]    97.3
C-H   CCCOc1[c]ccc([N+](=O)[O-])c1Cl + [H]     113.1
C-H   CCCOc1c[c]cc([N+](=O)[O-])c1Cl + [H]     113.7
C-H   CCCOc1cc[c]c([N+](=O)[O-])c1Cl + [H]     116.2